**(SiGe)7 clusters (±0.05 eV), computed**

isomer	shape	neighbours per atom	relative energy (eV)
A	compact	4.9	0.0
B	compact	4.6	0.1
C	compact	4.7	0.1
D	compact	4.7	0.1
E	compact	4.7	0.2
F	compact	4.7	0.2
G	compact	4.7	0.2
H	compact	4.4	0.2

Isomer A (Å):
Si (1.64, 0.67, 0.20); Si (2.89, -1.35, -0.27); Si (-1.33, 2.15, 0.63); Si (1.00, -3.04, -0.44); Ge (-1.46, -2.00, -0.08); Ge (-2.27, 0.48, -0.99); Si (0.39, -1.06, 1.35); Ge (-2.12, 0.02, 1.68); Ge (-0.04, 1.85, -1.60); Ge (0.17, 1.12, 2.49); Ge (1.08, 2.95, 0.66); Si (0.23, -0.59, -1.31); Si (1.90, -1.99, -2.34); Ge (2.21, -2.74, 1.64)

Neighbours:
Ge: 3 with 2 Ge and 3 Si, 2 with 3 Ge and 2 Si, 1 with 2 Ge and 2 Si, 1 with 3 Si
Si: 1 with 3 Ge and 3 Si, 1 with 1 Ge and 3 Si, 1 with 5 Ge, 1 with 2 Ge and 3 Si, 1 with 4 Ge and 2 Si, 1 with 3 Ge and 4 Si, 1 with 3 Si

Isomer B (Å):
atom,x,y,z
Si,1.578,1.183,0.463
Si,3.143,-0.618,0.081
Si,-0.061,2.099,-1.439
Si,1.503,-2.535,-0.258
Ge,-1.082,-1.817,-0.258
Ge,-2.122,0.552,-1.106
Si,0.452,-0.716,1.454
Ge,-2.094,-0.032,1.587
Ge,-1.615,2.353,0.647
Ge,-0.037,1.425,2.582
Ge,0.780,3.415,0.625
Si,0.543,-0.189,-1.240
Si,2.458,-1.373,-2.073
Ge,2.462,-2.115,1.924

Neighbours:
Ge: 2 with 3 Ge and 2 Si, 2 with 4 Ge and 1 Si, 1 with 2 Ge and 3 Si, 1 with 2 Ge and 2 Si, 1 with 3 Si
Si: 1 with 2 Ge and 4 Si, 1 with 1 Ge and 3 Si, 1 with 3 Ge and 2 Si, 1 with 2 Ge and 2 Si, 1 with 4 Ge and 1 Si, 1 with 2 Ge and 3 Si, 1 with 3 Si

Isomer C (Å):
atom,x,y,z
Si,1.658,0.656,0.236
Si,2.926,-1.368,-0.225
Si,-1.341,2.122,0.650
Si,1.022,-3.047,-0.439
Ge,-1.468,-1.990,-0.123
Ge,1.967,-1.990,-2.403
Si,0.382,-1.081,1.342
Ge,-2.111,-0.015,1.669
Ge,-0.080,1.838,-1.589
Ge,0.200,1.104,2.489
Ge,1.067,2.942,0.634
Si,0.244,-0.581,-1.290
Si,-2.183,0.465,-0.922
Ge,2.194,-2.760,1.661

Neighbours:
Ge: 2 with 1 Ge and 4 Si, 2 with 3 Si, 2 with 2 Ge and 3 Si, 1 with 2 Ge and 2 Si
Si: 2 with 3 Ge and 3 Si, 1 with 2 Ge and 2 Si, 1 with 4 Ge and 1 Si, 1 with 3 Ge and 1 Si, 1 with 4 Ge and 2 Si, 1 with 3 Ge and 2 Si

* * *

**AlF3 clusters by size (errors not measured)**

units,shape,neighbours per atom,"binding energy per unit, from single units (kJ/mol)"
2,compact,2.0,107
3,compact,2.0,133

* * *

**ScF3 clusters by size (errors not measured)**

units,shape,neighbours per atom,"binding energy per unit, from single units (kcal/mol)"
2,long,2.0,30.2
3,compact,2.5,41.0
4,flattened,2.5,49.2